Deprotonation enthalpy by substituent, calculated (isolated molecules, 298.15 K, ±0.4 kcal/mol)

substituent: molecule; product; deprotonation enthalpy (kcal/mol)
hydroxymethyl: O=CCCCCCO; O=C[CH-]CCCCO; 349.1
peroxycarboxy: O=CCCCCC(=O)OO; O=C[CH-]CCCC(=O)OO; 350.7
cyano: N#CCCCCC=O; N#CCCC[CH-]C=O; 351.9
chloro: O=CCCCCCl; O=C[CH-]CCCCl; 355.9
acetoxy: CC(=O)OCCCCC=O; CC(=O)OCCC[CH-]C=O; 358.0
benzyl: O=CCCCCCc1ccccc1; O=C[CH-]CCCCc1ccccc1; 358.3
acetyl: CC(=O)CCCCC=O; CC(=O)CCC[CH-]C=O; 359.0
methylthio: CSCCCCC=O; CSCCC[CH-]C=O; 359.5
vinyl: C=CCCCCC=O; C=CCCC[CH-]C=O; 361.3
isopropyl: CC(C)CCCCC=O; CC(C)CCC[CH-]C=O; 362.0
dimethylamino: CN(C)CCCCC=O; CN(C)CCC[CH-]C=O; 363.8
methyl: CCCCCC=O; CCCC[CH-]C=O; 363.9